## Bond dissociation enthalpy by substituent, calculated (isolated molecules, 298.15 K, machine-learned potential, ±2 kJ/mol)

substituent: molecule; product; bond dissociation enthalpy (kJ/mol)
- cyano: CCCC(O)(C#N)OC; CCC[C](C#N)OC + [OH]; 363
- silyl: CCCC(O)([SiH3])OC; CCC[C]([SiH3])OC + [OH]; 377
- mercapto: CCCC(O)(S)OC; CCC[C](S)OC + [OH]; 399
- bromo: CCCC(O)(Br)OC; CCC[C](Br)OC + [OH]; 413
- H: CCCC(O)OC; CCC[CH]OC + [OH]; 416
- aminomethyl: CCCC(O)(CN)OC; CCC[C](CN)OC + [OH]; 433

- ethynyl: C#CCC(C)CC(=O)OC; C#C[CH2] + C[CH]CC(=O)OC; 329
- methylthio: COC(=O)CC(C)CSC; C[CH]CC(=O)OC + [CH2]SC; 341
- dimethylamino: COC(=O)CC(C)CN(C)C; C[CH]CC(=O)OC + [CH2]N(C)C; 342
- formyl: COC(=O)CC(C)CC=O; C[CH]CC(=O)OC + [CH2]C=O; 342
- amino: COC(=O)CC(C)CN; C[CH]CC(=O)OC + [CH2]N; 344
- cyano: COC(=O)CC(C)CC#N; C[CH]CC(=O)OC + [CH2]C#N; 350
- acetamido: COC(=O)CC(C)CNC(C)=O; C[CH]CC(=O)OC + [CH2]NC(C)=O; 352
- acetyl: COC(=O)CC(C)CC(C)=O; C[CH]CC(=O)OC + [CH2]C(C)=O; 353
- carboxy: COC(=O)CC(C)CC(=O)O; C[CH]CC(=O)OC + [CH2]C(=O)O; 357
- methoxy: COCC(C)CC(=O)OC; [CH2]OC + C[CH]CC(=O)OC; 361
- tert-butyl: COC(=O)CC(C)CC(C)(C)C; C[CH]CC(=O)OC + [CH2]C(C)(C)C; 361
- hydroxy: COC(=O)CC(C)CO; C[CH]CC(=O)OC + [CH2]O; 364
- carbamoyl: COC(=O)CC(C)CC(N)=O; C[CH]CC(=O)OC + [CH2]C(N)=O; 367
- ethyl: CCCC(C)CC(=O)OC; [CH2]CC + C[CH]CC(=O)OC; 367
- aminomethyl: COC(=O)CC(C)CCN; C[CH]CC(=O)OC + [CH2]CN; 368
- chloro: COC(=O)CC(C)CCl; C[CH]CC(=O)OC + [CH2]Cl; 371
- bromo: COC(=O)CC(C)CBr; C[CH]CC(=O)OC + [CH2]Br; 376
- nitro: COC(=O)CC(C)C[N+](=O)[O-]; C[CH]CC(=O)OC + [CH2][N+](=O)[O-]; 378
- hydroxymethyl: COC(=O)CC(C)CCO; C[CH]CC(=O)OC + [CH2]CO; 380
- methylsulfonyl: COC(=O)CC(C)CS(C)(=O)=O; C[CH]CC(=O)OC + [CH2]S(C)(=O)=O; 389

- vinyl: C=CCCCN(C)C; C=C[CH]CCN(C)C + [H]; 358
- ethynyl: C#CCCCN(C)C; C#C[CH]CCN(C)C + [H]; 374
- formyl: CN(C)CCCC=O; CN(C)CC[CH]C=O + [H]; 381
- dimethylamino: CN(C)CCCN(C)C; CN(C)[CH]CCN(C)C + [H]; 386
- methylthio: CSCCCN(C)C; CS[CH]CCN(C)C + [H]; 389
- acetyl: CC(=O)CCCN(C)C; CC(=O)[CH]CCN(C)C + [H]; 390
- mercapto: CN(C)CCCS; CN(C)CC[CH]S + [H]; 392
- carboxy: CN(C)CCCC(=O)O; CN(C)CC[CH]C(=O)O + [H]; 397
- methoxycarbonyl: COC(=O)CCCN(C)C; COC(=O)[CH]CCN(C)C + [H]; 399
- methoxy: COCCCN(C)C; CO[CH]CCN(C)C + [H]; 399
- carbamoyl: CN(C)CCCC(N)=O; CN(C)CC[CH]C(N)=O + [H]; 400
- cyclopropyl: CN(C)CCCC1CC1; CN(C)CC[CH]C1CC1 + [H]; 408
- methyl: CCCCN(C)C; C[CH]CCN(C)C + [H]; 412
- tert-butyl: CN(C)CCCC(C)(C)C; CN(C)CC[CH]C(C)(C)C + [H]; 414
- benzyl: CN(C)CCCCc1ccccc1; CN(C)CC[CH]Cc1ccccc1 + [H]; 415
- aminomethyl: CN(C)CCCCN; CN(C)CC[CH]CN + [H]; 415
- fluoro: CN(C)CCCF; CN(C)CC[CH]F + [H]; 417
- propargyl: C#CCCCCN(C)C; C#CC[CH]CCN(C)C + [H]; 419
- methoxymethyl: COCCCCN(C)C; COC[CH]CCN(C)C + [H]; 419
- H: CCCN(C)C; [CH2]CCN(C)C + [H]; 423